## Computed reaction energies (gas phase, 298.15 K, machine-learned potential, ±2 kJ/mol)

reaction                                              type                                     ΔH (kJ/mol)  ΔG (kJ/mol)  log10 K
C=C(C)C=CBr + bromine, BrBr -> C=C(C)C(Br)C(Br)Br     addition of bromine to the C=C bond      -87.5        -39.2        6.9
C=CCC=CBr + 1,3-butadiene, C=CC=C -> C=CCC1CC=CCC1Br  Diels-Alder reaction with 1,3-butadiene  -182.2       -118.5       20.8